Electron affinities of radicals, computed (gas phase, 298.15 K, ±0.02 eV)

radical	anion	electron affinity (eV)
NS(=O)(=O)[CH]O	NS(=O)(=O)[CH-]O	1.614
C#CCNS(=O)(=O)[CH]C	C#CCNS(=O)(=O)[CH-]C	2.021
NS(=O)(=O)[CH]CCO	NS(=O)(=O)[CH-]CCO	2.160
C#CCNS(=O)(=O)[CH]F	C#CCNS(=O)(=O)[CH-]F	2.189
NS(=O)(=O)[CH]S	NS(=O)(=O)[CH-]S	2.199
NS(=O)(=O)[CH]CO	NS(=O)(=O)[CH-]CO	2.366
NS(=O)(=O)[CH]CC(=O)O	NS(=O)(=O)[CH-]CC(=O)O	2.604
NS(=O)(=O)[CH][SiH3]	NS(=O)(=O)[CH-][SiH3]	2.687
NS(=O)(=O)C[CH]C(=O)O	NS(=O)(=O)C[CH-]C(=O)O	2.814
NS(=O)(=O)C[S]	NS(=O)(=O)C[S-]	3.076
C#CC[N]S(=O)(=O)CC	C#CC[N-]S(=O)(=O)CC	3.149
NS(=O)(=O)C[O]	NS(=O)(=O)C[O-]	3.332
[NH]S(=O)(=O)C[SiH3]	[NH-]S(=O)(=O)C[SiH3]	3.352
C#CC[N]S(=O)(=O)CF	C#CC[N-]S(=O)(=O)CF	3.469
[NH]S(=O)(=O)CS	[NH-]S(=O)(=O)CS	3.510
[NH]S(=O)(=O)CO	[NH-]S(=O)(=O)CO	3.556
[NH]S(=O)(=O)CCO	[NH-]S(=O)(=O)CCO	3.560
[NH]S(=O)(=O)CCCO	[NH-]S(=O)(=O)CCCO	3.601
[C]#CCNS(=O)(=O)CC	[C-]#CCNS(=O)(=O)CC	3.703
[C]#CCNS(=O)(=O)CF	[C-]#CCNS(=O)(=O)CF	3.753
[NH]S(=O)(=O)CCC(=O)O	[NH-]S(=O)(=O)CCC(=O)O	4.028
NS(=O)(=O)CCC([O])=O	NS(=O)(=O)CCC(=O)[O-]	4.297